**Calculated conformers (isolated molecules, atoms numbered as in the SMILES, hydrogens last, from a machine-learned potential, ±0.1 kcal/mol)**

**CC(=O)O[C@H](C[C@H]1CO1)B(O)O**

conformer,shape,energy above the lowest (kcal/mol)
1,C1-C2-O4-C5 -168°; C2-O4-C5-C6 70°; O4-C5-C6-C7 47°; C5-C6-C7-C8 -150°; O4-C5-B10-O11 -38°,0.00
2,C1-C2-O4-C5 176°; C2-O4-C5-C6 -157°; O4-C5-C6-C7 -59°; C5-C6-C7-C8 -134°; O4-C5-B10-O11 -169°,0.72
3,C1-C2-O4-C5 178°; C2-O4-C5-C6 162°; O4-C5-C6-C7 177°; C5-C6-C7-C8 95°; O4-C5-B10-O11 56°,3.57

**CC(=O)O[C@H](C[C@@H]1CO1)B(O)O**

conformer,shape,energy above the lowest (kcal/mol)
1,C1-C2-O4-C5 180°; C2-O4-C5-C6 -77°; O4-C5-C6-C7 150°; C5-C6-C7-C8 136°; O4-C5-B10-O11 -13°; hydrogen bond O12-H···O9 1.83 Å,0.00
2,C1-C2-O4-C5 171°; C2-O4-C5-C6 -160°; O4-C5-C6-C7 62°; C5-C6-C7-C8 140°; O4-C5-B10-O11 122°; hydrogen bond O12-H···O3 1.88 Å,0.17
3,C1-C2-O4-C5 170°; C2-O4-C5-C6 -71°; O4-C5-C6-C7 -51°; C5-C6-C7-C8 149°; O4-C5-B10-O11 175°,0.63
4,C1-C2-O4-C5 179°; C2-O4-C5-C6 170°; O4-C5-C6-C7 179°; C5-C6-C7-C8 147°; O4-C5-B10-O11 -141°,4.76
5,C1-C2-O4-C5 176°; C2-O4-C5-C6 -166°; O4-C5-C6-C7 -64°; C5-C6-C7-C8 -90°; O4-C5-B10-O11 23°,5.21

**C[C@H](c1ncn[nH]1)[C@H]1CNCCc2c[nH]nc21**

conformer,shape,energy above the lowest (kcal/mol)
1,C1-C2-C3-N4 -20°; C1-C2-C8-C9 76°; hydrogen bond N7-H···N16 2.17 Å,0.00
2,C1-C2-C3-N4 116°; C1-C2-C8-C9 -65°; hydrogen bond N7-H···N16 2.07 Å,1.71
3,C1-C2-C3-N4 -24°; C1-C2-C8-C9 52°,2.37

**C[C@H](c1ncn[nH]1)[C@@H]1CNCCc2c[nH]nc21**

conformer,shape,energy above the lowest (kcal/mol)
1,C1-C2-C3-N4 53°; C1-C2-C8-C9 -51°; hydrogen bond N7-H···N16 2.05 Å,0.00
2,C1-C2-C3-N4 135°; C1-C2-C8-C9 -157°,1.20
3,C1-C2-C3-N4 116°; C1-C2-C8-C9 -174°; hydrogen bond N7-H···N16 2.07 Å,1.69
4,C1-C2-C3-N4 124°; C1-C2-C8-C9 -153°,3.52
5,C1-C2-C3-N4 -51°; C1-C2-C8-C9 49°,4.40

**NC/C=N/CBr**

conformer,shape,energy above the lowest (kcal/mol)
1,H7-N1-C2-C3 -56°; N1-C2-C3-N4 -1°; C3-N4-C5-Br6 -111°,0.00
2,H7-N1-C2-C3 -168°; N1-C2-C3-N4 -128°; C3-N4-C5-Br6 -113°,0.92
3,H7-N1-C2-C3 167°; N1-C2-C3-N4 128°; C3-N4-C5-Br6 -111°,0.98
4,H7-N1-C2-C3 -57°; N1-C2-C3-N4 0°; C3-N4-C5-Br6 180°,2.66

**NC(=O)CC(=O)/N=C\c1ccc(N)cc1**

conformer,shape,energy above the lowest (kcal/mol)
1,H16-N1-C2-O3 167°; N1-C2-C4-C5 40°; C2-C4-C5-O6 -39°; C4-C5-N7-C8 -81°; N7-C8-C9-C10 -12°; hydrogen bond N1-H···O6 1.98 Å,0.00
2,H16-N1-C2-O3 170°; N1-C2-C4-C5 38°; C2-C4-C5-O6 -41°; C4-C5-N7-C8 -80°; N7-C8-C9-C10 -14°; hydrogen bond N1-H···O6 1.99 Å,0.02
3,H16-N1-C2-O3 169°; N1-C2-C4-C5 36°; C2-C4-C5-O6 -36°; C4-C5-N7-C8 -86°; N7-C8-C9-C10 -7°; hydrogen bond N1-H···O6 1.97 Å,0.19